Computed electron affinities of radicals (isolated molecules, 298.15 K, ±0.5 kcal/mol):

radical: anion | electron affinity (kcal/mol)
C[C](C#N)OC(F)(F)F: C[C-](C#N)OC(F)(F)F | 45.0
COC(=O)[CH]C#CCF: COC(=O)[CH-]C#CCF | 52.5
C#CCCC([O])C1CO1: C#CCCC([O-])C1CO1 | 58.1
[CH2]C(=O)ONC(N)=S: [CH2-]C(=O)ONC(N)=S | 63.2
CC(=O)O[N]C(N)=S: CC(=O)O[N-]C(N)=S | 72.0
[C]#CCCC(O)C1CO1: [C-]#CCCC(O)C1CO1 | 72.5
CC(=O)ONC([NH])=S: CC(=O)ONC([NH-])=S | 77.2